Vibrations, computed (isolated molecules, harmonic)

NC(=O)[C@H](N)C(=O)NCF, C4H8FN3O2:

Harmonic vibrations (cm^-1): 48, 68, 75, 102, 217, 246, 283, 332, 352, 419, 461, 513, 522, 595, 620, 660, 696, 740, 784, 887, 890, 959, 1033, 1130, 1136, 1153, 1178, 1198, 1260, 1298, 1324, 1350, 1406, 1440, 1511, 1563, 1625, 1654, 1748, 1774, 3055, 3100, 3170, 3477, 3536, 3556, 3601, 3700
Zero-point energy: 89.3 kcal/mol
Entropy at 298.15 K (vibrations below 60 cm^-1 counted as 60): 420.3 J/(mol K)
Rotational constants (GHz): 2.690, 0.736, 0.632

NC(=O)[C@H](N)C(=O)NCc1ccc(Cl)cc1, C10H12ClN3O2:

Harmonic vibrations (cm^-1): 19, 25, 34, 61, 72, 106, 172, 206, 240, 269, 284, 311, 340, 352, 393, 415, 418, 445, 463, 515, 533, 585, 622, 642, 658, 672, 695, 727, 740, 780, 820, 847, 860, 876, 889, 953, 965, 994, 1032, 1038, 1110, 1119, 1124, 1136, 1151, 1198, 1200, 1237, 1257, 1283, 1300, 1318, 1346, 1349, 1392, 1406, 1442, 1483, 1531, 1572, 1622, 1623, 1648, 1652, 1717, 1772, 3051, 3067, 3122, 3176, 3183, 3211, 3212, 3476, 3525, 3551, 3602, 3697
Zero-point energy: 138.6 kcal/mol
Entropy at 298.15 K (vibrations below 60 cm^-1 counted as 60): 522.1 J/(mol K)
Rotational constants (GHz): 1.379, 0.165, 0.163

NC(=O)CNC(=O)[C@H](N)C(=O)O, C5H9N3O4:

Harmonic vibrations (cm^-1): 34, 49, 60, 102, 146, 183, 241, 280, 285, 322, 340, 376, 428, 445, 513, 540, 583, 628, 648, 685, 732, 754, 808, 831, 882, 899, 901, 956, 1025, 1116, 1141, 1149, 1198, 1255, 1268, 1288, 1316, 1355, 1385, 1406, 1469, 1476, 1588, 1632, 1668, 1695, 1775, 1841, 3038, 3076, 3165, 3441, 3495, 3549, 3558, 3602, 3714
Zero-point energy: 103.4 kcal/mol
Entropy at 298.15 K (vibrations below 60 cm^-1 counted as 60): 456.3 J/(mol K)
Rotational constants (GHz): 1.691, 0.521, 0.478

NC(=O)CNC(=O)[C@H](N)C(F)(F)F, C5H8F3N3O2:

Harmonic vibrations (cm^-1): 28, 40, 46, 85, 131, 160, 223, 252, 269, 296, 321, 332, 378, 394, 440, 499, 525, 541, 589, 599, 653, 658, 692, 754, 792, 844, 877, 902, 946, 1024, 1090, 1139, 1143, 1162, 1207, 1240, 1255, 1291, 1304, 1357, 1371, 1410, 1414, 1473, 1567, 1631, 1673, 1740, 1771, 3073, 3083, 3162, 3508, 3543, 3603, 3609, 3711
Zero-point energy: 96.9 kcal/mol
Entropy at 298.15 K (vibrations below 60 cm^-1 counted as 60): 474.5 J/(mol K)
Rotational constants (GHz): 1.661, 0.413, 0.390

NC(=O)CNC(=O)[C@H](N)C=O, C5H9N3O3:

Harmonic vibrations (cm^-1): 39, 50, 57, 120, 148, 188, 248, 276, 285, 329, 340, 397, 444, 496, 535, 593, 669, 675, 716, 742, 777, 835, 870, 901, 943, 1008, 1025, 1119, 1146, 1155, 1204, 1262, 1277, 1308, 1355, 1378, 1396, 1409, 1474, 1571, 1632, 1653, 1721, 1771, 1779, 3017, 3033, 3070, 3162, 3496, 3532, 3576, 3614, 3707
Zero-point energy: 99.4 kcal/mol
Entropy at 298.15 K (vibrations below 60 cm^-1 counted as 60): 445.3 J/(mol K)
Rotational constants (GHz): 2.751, 0.529, 0.493